Computed bond strengths (isolated molecules, 298.15 K, machine-learned potential, ±0.5 kcal/mol)

CCC(C)(C)CC=O:

bond: radicals formed; bond dissociation enthalpy (kcal/mol)
C-C: methyl radical ([CH3]) + [CH2]C(C)(C)CC=O; 89.1
C-C: ethyl radical ([CH2]C) + C[C](C)CC=O; 84.2
C-C: CC[C](C)CC=O + methyl radical ([CH3]); 85.9
C-C: CC[C](C)C + [CH2]C=O; 79.0
C-C: [CH2]C(C)(C)CC + formyl radical ([CH]=O); 83.6
C-H: [CH2]CC(C)(C)CC=O + hydrogen atom ([H]); 100.6
C-H: C[CH]C(C)(C)CC=O + hydrogen atom ([H]); 98.9
C-H: [CH2]C(C)(CC)CC=O + hydrogen atom ([H]); 102.1
C-H: CCC(C)(C)[CH]C=O + hydrogen atom ([H]); 90.8
C-H: CCC(C)(C)C[C]=O + hydrogen atom ([H]); 88.2

CSc1ccoc1CN:

C-S: methyl radical ([CH3]) + NCc1occc1[S]; 63.6
C-S: C[S] + NCc1[c]cco1; 93.1
C-C: CSc1[c]occ1 + [CH2]N; 106.4
C-N: [CH2]c1occc1SC + amino radical ([NH2]); 69.4
C-H: [CH2]Sc1ccoc1CN + hydrogen atom ([H]); 94.5
C-H: CSc1[c]coc1CN + hydrogen atom ([H]); 120.3
C-H: CSc1c[c]oc1CN + hydrogen atom ([H]); 119.2
C-H: CSc1ccoc1[CH]N + hydrogen atom ([H]); 78.1
N-H: CSc1ccoc1C[NH] + hydrogen atom ([H]); 101.3

Nc1nnn[nH]1:

C-N: amino radical ([NH2]) + [c]1nnn[nH]1; 114.7
N-H: [NH]c1nnn[nH]1 + hydrogen atom ([H]); 93.6
N-H: NC1=NN=N[N]1 + hydrogen atom ([H]); 93.2

C#CCOCCN:

C-C: [C]#C + [CH2]OCCN; 119.5
C-O: C#C[CH2] + NCC[O]; 72.4
C-O: C#CC[O] + [CH2]CN; 88.3
C-C: C#CCO[CH2] + [CH2]N; 81.2
C-N: C#CCOC[CH2] + amino radical ([NH2]); 87.2
C-H: [C]#CCOCCN + hydrogen atom ([H]); 133.0
C-H: C#C[CH]OCCN + hydrogen atom ([H]); 85.4
C-H: C#CCO[CH]CN + hydrogen atom ([H]); 96.8
C-H: C#CCOC[CH]N + hydrogen atom ([H]); 92.0
N-H: C#CCOCC[NH] + hydrogen atom ([H]); 100.8

C#CC=COP(=O)(O)O:

C-C: [C]#C + [CH]=COP(=O)(O)O; 140.7
C-O: [CH]=CC#C + [O]P(=O)(O)O; 106.1
O-P: C#CC=C[O] + O=[P](O)O; 81.6
O-P: C#CC=CO[P](=O)O + hydroxyl radical ([OH]); 123.2
C-H: [C]#CC=COP(=O)(O)O + hydrogen atom ([H]); 129.3
C-H: C#C[C]=COP(=O)(O)O + hydrogen atom ([H]); 104.3
C-H: C#CC=[C]OP(=O)(O)O + hydrogen atom ([H]); 113.4
O-H: C#CC=COP([O])(=O)O + hydrogen atom ([H]); 115.4

CNc1cncnn1:

C-N: methyl radical ([CH3]) + [NH]c1cncnn1; 78.7
C-N: C[NH] + [c]1cncnn1; 103.6
C-H: [CH2]Nc1cncnn1 + hydrogen atom ([H]); 92.5
N-H: C[N]c1cncnn1 + hydrogen atom ([H]); 94.0
C-H: CNc1[c]ncnn1 + hydrogen atom ([H]); 102.4
C-H: CNc1cn[c]nn1 + hydrogen atom ([H]); 111.4